Computed conformers of CN(CO)C(=O)CC=O (isolated molecules, atoms numbered as in the SMILES, hydrogens last, ±0.4 kJ/mol)

| conformer | shape | energy above the lowest (kJ/mol) |
| --- | --- | --- |
| 1 | C1-N2-C3-O4 -92°; N2-C3-O4-H15 -70°; C1-N2-C5-O6 161°; N2-C5-C7-C8 87°; C5-C7-C8-O9 -118°; hydrogen bond O4-H···O6 2.27 Å | 0.0 |
| 2 | C1-N2-C3-O4 -92°; N2-C3-O4-H15 -71°; C1-N2-C5-O6 162°; N2-C5-C7-C8 -170°; C5-C7-C8-O9 133°; hydrogen bond O4-H···O6 2.29 Å | 2.3 |
| 3 | C1-N2-C3-O4 -89°; N2-C3-O4-H15 -71°; C1-N2-C5-O6 162°; N2-C5-C7-C8 -173°; C5-C7-C8-O9 -132° | 2.5 |
| 4 | C1-N2-C3-O4 -86°; N2-C3-O4-H15 -69°; C1-N2-C5-O6 159°; N2-C5-C7-C8 82°; C5-C7-C8-O9 -8° | 2.7 |
| 5 | C1-N2-C3-O4 81°; N2-C3-O4-H15 -174°; C1-N2-C5-O6 10°; N2-C5-C7-C8 -81°; C5-C7-C8-O9 116° | 10.0 |